A distorted molecule: computed positions (Å) and forces (eV/Å, ±0.009); atoms in the order of the SMILES, hydrogens last

O=C[C@@H](/C=C/Cl)c1ccco1

Energy above the relaxed shape: 0.205 eV

atom,x (Å),y (Å),z (Å),Fx (eV/Å),Fy (eV/Å),Fz (eV/Å)
O1,-1.224,1.504,2.480,-0.128,0.738,0.537
C2,-1.085,0.423,2.001,0.432,-1.301,-0.508
C3,-1.102,0.169,0.473,0.574,0.250,1.575
C4,-1.302,1.412,-0.263,-1.090,1.465,-0.670
C5,-0.560,1.768,-1.294,-0.194,1.024,-0.524
Cl6,-0.857,3.241,-2.207,0.074,-0.593,0.403
C7,0.089,-0.585,0.070,0.794,-0.800,0.202
C8,1.384,-0.569,0.472,0.379,0.760,0.605
C9,2.099,-1.552,-0.271,-0.124,-0.194,-0.207
C10,1.174,-2.132,-1.068,-0.835,-0.478,-0.784
O11,-0.080,-1.554,-0.859,0.885,-0.751,-0.649
H12,-0.928,-0.507,2.627,-0.130,0.614,-0.401
H13,-1.943,-0.466,0.363,-1.047,-0.832,-0.350
H14,-2.151,2.066,-0.024,0.396,-0.440,0.189
H15,0.271,1.223,-1.662,0.574,-0.347,-0.243
H16,1.807,0.100,1.207,-0.090,-0.027,-0.051
H17,3.154,-1.797,-0.234,-0.293,0.090,0.053
H18,1.224,-2.927,-1.839,-0.176,0.823,0.823